# Reaction energies (computed, isolated molecules, 298.15 K, ±3 kJ/mol)

reaction	type	ΔH (kJ/mol)
COC(=O)C1COC(Cl)C1 → COC(=O)C1C=COC1 + hydrogen chloride (Cl)	loss of hydrogen chloride	67
COC(=O)C1COC(Cl)C1 + water (O) → methanol (CO) + O=C(O)C1COC(Cl)C1	hydrolysis of the C(=O)-O bond	22
COC(=O)C1COC(N(C)C)C1 + chlorine (ClCl) → CN(C)C1CC(C(=O)OCCl)CO1 + hydrogen chloride (Cl)	chlorination of a saturated carbon	-112
COC(=O)C1COC(N(C)C)C1 + methane (C) → CC1COC(N(C)C)C1 + methyl formate (COC=O)	exchange of groups with methane	36